Relaxed molecules, calculated positions (Å). Atoms in no particular order

atom x y z
H1 2.751 0.088 -1.463
H2 -0.861 0.188 2.442
H3 -2.234 0.696 1.449
H4 1.312 0.956 -2.023
H5 -1.089 -0.343 -0.826
C6 -1.435 -0.044 1.547
S7 1.138 0.255 0.278
H8 1.284 -0.816 -1.877
H9 -1.937 -1.003 1.695
C10 1.665 0.105 -1.450
B11 -0.596 -0.084 0.229

SMILES: CBSC

---

atom x y z
H1 1.714 -0.290 0.872
H2 -3.325 -3.096 -0.160
C3 -0.918 -0.881 1.034
C4 -2.210 -1.442 0.527
C5 1.109 0.518 0.459
H6 -0.699 -1.302 -1.423
O7 -1.106 0.972 -0.397
O8 1.255 2.362 -1.207
C9 2.471 2.510 -0.467
C10 -0.214 -0.054 -0.040
H11 0.892 1.232 1.254
H12 -1.595 -3.452 0.383
H13 -3.013 -0.736 0.360
O14 0.111 -0.856 -1.152
H15 -1.095 -0.235 1.896
H16 2.366 3.011 0.486
H17 3.325 2.799 -1.066
H18 2.296 0.533 -1.395
H19 -0.607 1.637 -0.886
C20 -2.386 -2.730 0.231
C21 1.877 1.189 -0.644
H22 -0.250 -1.688 1.335

SMILES: C=CCC(O)(O)C[C@@H]1CO1

---

atom x y z
H1 0.962 -2.016 -1.409
C2 -1.474 1.081 -2.046
H3 0.031 -1.652 -2.871
C4 -0.247 -0.169 1.872
H5 -2.905 -0.919 0.121
H6 2.067 0.040 0.189
Si7 -0.766 -0.291 -0.988
F8 2.307 1.171 2.471
C9 0.506 -1.216 -1.990
H10 -1.764 -2.271 0.137
H11 -1.872 0.688 -2.983
C12 -0.019 0.563 0.547
H13 1.522 1.477 -0.666
O14 1.018 -2.064 1.117
C15 2.086 1.815 1.312
H16 0.368 -1.960 3.012
F17 1.336 2.887 1.603
C18 1.445 0.930 0.275
H19 -1.314 -0.366 2.016
C20 0.436 -1.496 2.011
H21 1.299 -0.555 -2.343
F22 3.274 2.269 0.893
H23 0.047 0.434 2.735
H24 -0.710 1.818 -2.300
C25 -2.142 -1.440 -0.459
H26 -2.281 1.605 -1.533
H27 -2.633 -1.863 -1.338
H28 -0.577 1.502 0.620

SMILES: C[Si](C)(C)[C@@H](CC=O)CC(F)(F)F

---

atom x y z
H1 1.700 -3.990 0.886
C2 -1.111 -2.388 0.957
C3 0.911 0.165 -0.984
C4 -0.059 1.089 -1.665
C5 0.474 -1.038 -0.239
C6 -0.023 1.780 0.843
C7 -1.075 2.595 0.961
H8 1.515 2.238 -0.636
H9 1.857 0.032 -1.493
H10 0.329 1.280 1.734
H11 2.407 -1.981 -0.364
H12 0.224 1.475 -2.633
N13 -0.236 -3.371 1.186
H14 -1.109 0.864 -1.546
H15 -2.107 -2.541 1.351
C16 0.688 1.566 -0.441
C17 1.392 -2.061 0.000
C18 0.995 -3.191 0.703
H19 -1.150 3.114 -0.856
H20 -1.584 2.760 1.899
C21 -0.814 -1.224 0.261
H22 -1.584 -0.480 0.124
O23 -1.638 3.308 -0.049

SMILES: O/C=C\[C@@H]1C[C@@H]1c1ccncc1

---

atom x y z
C1 1.612 0.792 -0.844
H2 0.067 0.362 -3.032
C3 -2.576 -1.388 3.206
H4 1.531 -0.131 -3.903
C5 0.390 0.203 -0.340
H6 -1.807 -0.859 0.754
C7 -1.051 -0.581 1.483
H8 -3.271 -1.637 2.383
C9 0.168 -0.002 0.975
H10 2.873 1.461 -2.375
C11 1.921 1.006 -2.134
H12 2.338 1.082 -0.094
H13 -0.597 -0.537 3.564
C14 -1.308 -0.793 2.788
O15 -2.876 -1.608 4.361
H16 0.930 0.276 1.696
H17 -0.384 -0.085 -1.041
C18 1.074 0.662 -3.309
F19 0.967 1.776 -4.135

SMILES: O=C/C=C/C=C/C=C\CF

---

atom x y z
H1 1.698 2.708 3.129
H2 -2.935 -2.639 -1.577
H3 2.250 1.033 3.331
H4 0.629 -0.898 -2.659
O5 -0.909 -2.804 -3.022
H6 -1.049 1.150 0.328
H7 -0.785 0.135 -2.885
C8 -1.209 -1.866 -2.307
H9 2.115 -0.097 1.497
C10 0.786 1.381 1.758
O11 -0.155 2.054 1.339
C12 -0.168 -0.038 -0.868
O13 -1.305 0.493 -0.366
H14 1.847 -0.553 -0.751
C15 -0.332 -0.619 -2.237
C16 1.017 -0.092 -0.241
H17 0.632 1.522 3.865
N18 -2.337 -1.833 -1.562
C19 1.395 1.664 3.104
H20 -2.521 -1.065 -0.941
N21 1.336 0.362 1.063

SMILES: CC(=O)N/C=C(\O)CC(N)=O

---

atom x y z
H1 0.686 -0.682 -2.556
H2 -0.295 -1.693 0.145
H3 1.219 2.040 2.177
C4 0.172 2.246 1.973
H5 0.083 1.183 -0.770
H6 1.289 0.273 0.195
O7 -1.984 1.079 1.116
C8 2.001 -1.692 -1.278
H9 -0.341 2.540 2.886
H10 -2.015 -1.596 -1.528
C11 -0.290 -0.943 -0.654
N12 -1.593 -0.716 -1.263
C13 0.236 0.362 -0.068
H14 -2.216 -0.268 -0.602
H15 0.052 3.011 1.212
O16 -0.341 -0.269 2.395
S17 -0.620 0.764 1.441
H18 0.248 -2.347 -2.200
C19 0.648 -1.431 -1.765
N20 3.065 -1.860 -0.859

SMILES: CS(=O)(=O)C[C@@H](N)CC#N

---

atom x y z
H1 -0.208 -0.517 -1.625
C2 -1.393 0.399 0.602
C3 -2.752 -1.323 0.598
H4 3.516 0.642 -0.981
H5 1.263 -1.469 -1.954
C6 2.943 -0.142 -0.485
H7 -0.788 1.498 -1.110
H8 -3.334 -2.073 0.100
F9 1.114 0.281 -2.907
H10 3.201 -0.143 0.569
C11 -2.554 -1.002 1.898
H12 3.192 -1.103 -0.927
C13 -1.667 0.123 1.901
O14 -2.050 -0.480 -0.212
N15 1.510 0.076 -0.630
C16 0.961 1.088 0.123
H17 -0.656 2.377 0.412
O18 1.624 1.685 0.947
H19 -1.280 0.655 2.752
C20 -0.518 1.408 -0.060
H21 -2.988 -1.498 2.748
C22 0.866 -0.477 -1.758

SMILES: CN(CF)C(=O)Cc1ccco1